Calculated deprotonation enthalpies of CC(=O)c1cocc1N (isolated molecules, 298.15 K, ±2 kJ/mol)

ion formed: atom, deprotonation enthalpy (kJ/mol)
- [CH2-]C(=O)c1cocc1N: C, 1510
- CC(=O)c1cocc1[NH-]: N, 1529